**Geometry, computed (isolated molecules, Å, at the energy minimum)**

23
C8H12O3
H 0.88 -2.40 3.12
C 0.12 -0.24 -1.15
C -0.28 2.13 -1.18
C 0.70 0.31 0.16
O 0.49 -1.80 1.17
H -0.83 -2.44 2.63
C 0.25 1.79 0.23
H 1.21 1.13 -2.40
O 0.13 -0.01 2.48
H 0.32 -3.64 1.96
H -0.44 0.86 -2.97
C 0.19 -2.62 2.30
H -1.37 2.16 -1.16
H 0.07 3.09 -1.54
C 0.17 0.98 -2.08
H 1.09 2.43 0.50
H 0.69 -1.09 -1.54
H -1.75 -1.12 -1.93
C 0.39 -0.48 1.40
O -1.99 -0.52 -0.03
H -0.51 1.90 0.99
H 1.79 0.27 0.06
C -1.31 -0.68 -1.02
SMILES: COC(=O)[C@@H]1CCC[C@@H]1C=O

23
C8H12O3
H 0.11 1.11 2.37
H -1.35 -0.72 1.15
H 3.16 1.54 0.54
H -3.29 0.49 -2.07
C -0.85 0.39 -1.14
O -1.10 1.56 -1.26
C 2.52 0.78 0.05
H -3.05 -0.98 -3.05
O 3.01 -0.01 -0.72
H 0.22 -1.28 2.94
O -1.53 -0.57 -1.79
C 0.62 -0.96 1.99
C -2.58 -0.09 -2.64
C 0.94 0.53 1.95
H 0.72 1.85 0.22
H -0.52 -2.13 0.51
C -0.38 -1.11 0.84
H 1.84 0.80 2.52
C 1.07 0.84 0.44
H -2.16 0.52 -3.44
C 0.22 -0.21 -0.27
H 1.52 -1.54 1.78
H 0.86 -0.82 -0.91
SMILES: COC(=O)[C@@H]1CCC[C@H]1C=O

24
C6H14N2O2
H 0.61 1.35 -0.65
O 2.85 0.03 -0.02
H 0.73 -1.53 1.83
H 1.23 -2.65 -0.15
H -2.23 3.46 -1.18
C -0.35 -0.07 0.65
C 2.05 -0.84 0.29
C -1.25 3.15 -0.82
H 0.22 1.98 0.95
H -1.52 -2.45 0.80
H -1.41 -2.92 -0.74
H -0.92 3.83 -0.03
H -0.53 3.20 -1.65
N -0.94 -2.37 -0.03
H 1.31 0.13 2.01
N 2.07 -2.09 -0.23
H -1.11 -0.03 1.44
C 0.94 -0.60 1.30
C -0.15 1.34 0.14
H -0.20 -0.92 -1.31
H 2.69 -2.25 -1.01
C -0.88 -0.97 -0.46
O -1.38 1.83 -0.34
H -1.84 -0.58 -0.79
SMILES: COC[C@@H](CN)CC(N)=O